Calculated conformers (isolated molecules, atoms numbered as in the SMILES, hydrogens last, from a machine-learned potential, ±0.004 eV):

**CCc1cccc2ccc(S)cc12**

{"conformer": "1", "shape": "C1-C2-C3-C4 101°; C9-C10-S11-H24 180°", "delta_e_ev": 0.000}
{"conformer": "2", "shape": "C1-C2-C3-C4 101°; C9-C10-S11-H24 35°", "delta_e_ev": 0.004}
{"conformer": "3", "shape": "C1-C2-C3-C4 1°; C9-C10-S11-H24 180°", "delta_e_ev": 0.019}
{"conformer": "4", "shape": "C1-C2-C3-C4 1°; C9-C10-S11-H24 24°", "delta_e_ev": 0.021}

**COC(=O)c1ccc2ccc(CN)nc2c1**

{"conformer": "1", "shape": "C1-O2-C3-O4 0°; O2-C3-C5-C6 -180°; C10-C11-C12-N13 -180°; C11-C12-N13-H26 58°", "delta_e_ev": 0.000}
{"conformer": "2", "shape": "C1-O2-C3-O4 0°; O2-C3-C5-C6 179°; C10-C11-C12-N13 -41°; C11-C12-N13-H26 -72°", "delta_e_ev": 0.012}
{"conformer": "3", "shape": "C1-O2-C3-O4 0°; O2-C3-C5-C6 1°; C10-C11-C12-N13 -180°; C11-C12-N13-H26 -57°", "delta_e_ev": 0.017}
{"conformer": "4", "shape": "C1-O2-C3-O4 0°; O2-C3-C5-C6 -180°; C10-C11-C12-N13 -155°; C11-C12-N13-H26 -39°", "delta_e_ev": 0.029}

**c1coc(-c2c[nH]c3ccccc23)c1**

{"conformer": "1", "shape": "O3-C4-C5-C6 -1°", "delta_e_ev": 0.000}
{"conformer": "2", "shape": "O3-C4-C5-C6 179°", "delta_e_ev": 0.041}

**COC[SiH2]C[C@@H]1CO1**

{"conformer": "1", "shape": "C1-O2-C3-Si4 -179°; O2-C3-Si4-C5 53°; C3-Si4-C5-C6 58°; Si4-C5-C6-C7 -87°", "delta_e_ev": 0.000}
{"conformer": "2", "shape": "C1-O2-C3-Si4 172°; O2-C3-Si4-C5 -60°; C3-Si4-C5-C6 -68°; Si4-C5-C6-C7 136°", "delta_e_ev": 0.012}
{"conformer": "3", "shape": "C1-O2-C3-Si4 178°; O2-C3-Si4-C5 59°; C3-Si4-C5-C6 -66°; Si4-C5-C6-C7 -90°", "delta_e_ev": 0.019}
{"conformer": "4", "shape": "C1-O2-C3-Si4 -176°; O2-C3-Si4-C5 -51°; C3-Si4-C5-C6 -53°; Si4-C5-C6-C7 -86°", "delta_e_ev": 0.024}
{"conformer": "5", "shape": "C1-O2-C3-Si4 180°; O2-C3-Si4-C5 57°; C3-Si4-C5-C6 179°; Si4-C5-C6-C7 -90°", "delta_e_ev": 0.039}

**OCC/N=C/CC1CC1**

{"conformer": "1", "shape": "H10-O1-C2-C3 -45°; O1-C2-C3-N4 58°; C2-C3-N4-C5 130°; N4-C5-C6-C7 120°; C5-C6-C7-C8 151°; hydrogen bond O1-H···N4 2.29 Å", "delta_e_ev": 0.000}
{"conformer": "2", "shape": "H10-O1-C2-C3 45°; O1-C2-C3-N4 -58°; C2-C3-N4-C5 -132°; N4-C5-C6-C7 120°; C5-C6-C7-C8 151°; hydrogen bond O1-H···N4 2.29 Å", "delta_e_ev": 0.001}
{"conformer": "3", "shape": "H10-O1-C2-C3 45°; O1-C2-C3-N4 -58°; C2-C3-N4-C5 -130°; N4-C5-C6-C7 120°; C5-C6-C7-C8 -80°; hydrogen bond O1-H···N4 2.29 Å", "delta_e_ev": 0.007}
{"conformer": "4", "shape": "H10-O1-C2-C3 45°; O1-C2-C3-N4 -57°; C2-C3-N4-C5 -130°; N4-C5-C6-C7 103°; C5-C6-C7-C8 -46°; hydrogen bond O1-H···N4 2.29 Å", "delta_e_ev": 0.056}

**OCC/N=C\CC1CC1**

{"conformer": "1", "shape": "H10-O1-C2-C3 49°; O1-C2-C3-N4 -56°; C2-C3-N4-C5 -166°; N4-C5-C6-C7 107°; C5-C6-C7-C8 150°; hydrogen bond O1-H···N4 2.26 Å", "delta_e_ev": 0.000}
{"conformer": "2", "shape": "H10-O1-C2-C3 -50°; O1-C2-C3-N4 56°; C2-C3-N4-C5 177°; N4-C5-C6-C7 120°; C5-C6-C7-C8 153°; hydrogen bond O1-H···N4 2.26 Å", "delta_e_ev": 0.000}
{"conformer": "3", "shape": "H10-O1-C2-C3 -50°; O1-C2-C3-N4 56°; C2-C3-N4-C5 172°; N4-C5-C6-C7 128°; C5-C6-C7-C8 -153°; hydrogen bond O1-H···N4 2.25 Å", "delta_e_ev": 0.003}
{"conformer": "4", "shape": "H10-O1-C2-C3 -49°; O1-C2-C3-N4 56°; C2-C3-N4-C5 164°; N4-C5-C6-C7 -120°; C5-C6-C7-C8 84°; hydrogen bond O1-H···N4 2.26 Å", "delta_e_ev": 0.006}
{"conformer": "5", "shape": "H10-O1-C2-C3 -55°; O1-C2-C3-N4 57°; C2-C3-N4-C5 -171°; N4-C5-C6-C7 97°; C5-C6-C7-C8 -34°", "delta_e_ev": 0.028}